# Calculated geometry and vibrations of C1CCS[C@@H]2O[C@H]3OCS[C@@]32CC1, C9H14O2S2 (gas phase, Å, at the energy minimum)

Vibrational wavenumbers, cm⁻¹: 89, 111, 129, 155, 196, 224, 240, 257, 289, 323, 382, 392, 408, 460, 480, 517, 535, 627, 638, 694, 747, 771, 814, 819, 875, 901, 915, 916, 953, 968, 989, 1001, 1036, 1053, 1082, 1090, 1117, 1141, 1162, 1196, 1220, 1232, 1252, 1266, 1284, 1292, 1300, 1316, 1330, 1361, 1362, 1369, 1381, 1395, 1469, 1486, 1488, 1495, 1502, 1508, 1511, 2994, 3031, 3032, 3038, 3041, 3044, 3072, 3076, 3078, 3090, 3093, 3109, 3131, 3166
Zero-point energy: 589 kJ/mol
Entropy at 298.15 K (vibrations below 60 cm^-1 counted as 60): 443.1 J/(mol K)
Rotational constants (GHz): 0.941, 0.597, 0.490

27
C9H14O2S2
C 0.6469 0.6490 1.9824
C -0.4172 1.6534 1.4603
C 0.0616 2.7167 0.4560
S -0.0277 2.2974 -1.3163
C 0.7615 0.7119 -1.0660
O 1.2270 -0.0127 -2.2478
C 0.0049 -0.7489 -2.1718
O -0.1891 -2.1065 -2.4306
C -1.5198 -2.2635 -1.9240
S -1.8849 -0.9563 -0.5659
C -0.1363 -0.5209 -0.7021
C 0.6783 -1.3524 0.2752
C 0.4222 -0.8471 1.7009
H 1.6426 0.9484 1.6467
H 0.6764 0.7477 3.0682
H -0.7906 2.2091 2.3216
H -1.2833 1.1308 1.0525
H -0.5591 3.6073 0.5388
H 1.0877 3.0108 0.6834
H 1.5973 0.8512 -0.3892
H -0.7399 -0.1784 -2.7396
H -2.2500 -2.0913 -2.7117
H -1.6065 -3.2593 -1.5054
H 1.7392 -1.2801 0.0234
H 0.3995 -2.4046 0.2120
H 1.0653 -1.4149 2.3756
H -0.6061 -1.0970 1.9734